# NaBr clusters by size (errors not measured), computed

units  neighbours per atom  mean bond (Å)  binding energy per unit, from single units (kJ/mol)
2      2.0                  2.68           95
3      2.0                  2.66           113
4      3.0                  2.78           141
5      3.0                  2.79           139
6      3.3                  2.81           153
8      3.5                  2.82           159